Conformers (calculated, gas phase, atoms numbered as in the SMILES, hydrogens last, ±0.1 kcal/mol)

COc1ccc(CC(O)(O)Br)cc1:

conformer: shape | energy above the lowest (kcal/mol)
- 1: C1-O2-C3-C4 0°; C5-C6-C7-C8 -96°; C6-C7-C8-O9 -172°; C7-C8-O9-H21 174°; C7-C8-O10-H22 57° | 0.00
- 2: C1-O2-C3-C4 -179°; C5-C6-C7-C8 -81°; C6-C7-C8-O9 71°; C7-C8-O9-H21 -173°; C7-C8-O10-H22 48° | 1.84
- 3: C1-O2-C3-C4 0°; C5-C6-C7-C8 -88°; C6-C7-C8-O9 64°; C7-C8-O9-H21 169°; C7-C8-O10-H22 -171° | 3.32
- 4: C1-O2-C3-C4 0°; C5-C6-C7-C8 -104°; C6-C7-C8-O9 -61°; C7-C8-O9-H21 177°; C7-C8-O10-H22 65° | 4.13
- 5: C1-O2-C3-C4 179°; C5-C6-C7-C8 -100°; C6-C7-C8-O9 179°; C7-C8-O9-H21 -177°; C7-C8-O10-H22 -67° | 4.66

COc1ccc(CC(O)(O)C(C)C)cc1:

- 1: C1-O2-C3-C4 -178°; C5-C6-C7-C8 -81°; C6-C7-C8-O9 -49°; C7-C8-O9-H23 47°; C7-C8-O10-H24 -168° | 0.00
- 2: C1-O2-C3-C4 0°; C5-C6-C7-C8 -82°; C6-C7-C8-O9 71°; C7-C8-O9-H23 -168°; C7-C8-O10-H24 47° | 0.07
- 3: C1-O2-C3-C4 -1°; C5-C6-C7-C8 -115°; C6-C7-C8-O9 172°; C7-C8-O9-H23 59°; C7-C8-O10-H24 180° | 1.50
- 4: C1-O2-C3-C4 -179°; C5-C6-C7-C8 -65°; C6-C7-C8-O9 66°; C7-C8-O9-H23 178°; C7-C8-O10-H24 -56° | 2.63